Bond lengths and angles (calculated, isolated molecules, atoms numbered as in the SMILES, hydrogens last):

COC(=O)[C@]1(OCCCCO)CCCCO1:

| bond | length (Å) |
| --- | --- |
| C1-O2 | 1.433 |
| O2-C3 | 1.337 |
| C3=O4 | 1.204 |
| C3-C5 | 1.551 |
| C5-O6 | 1.390 |
| O6-C7 | 1.437 |
| C7-C8 | 1.520 |
| C8-C9 | 1.526 |
| C9-C10 | 1.527 |
| C10-O11 | 1.416 |
| C5-C12 | 1.518 |
| C12-C13 | 1.524 |
| C13-C14 | 1.524 |
| C14-C15 | 1.515 |
| C15-O16 | 1.434 |
| O16-C5 | 1.412 |
| C1-H17 | 1.087 |
| C1-H18 | 1.087 |
| C1-H19 | 1.084 |
| C7-H20 | 1.090 |
| C7-H21 | 1.089 |
| C8-H22 | 1.089 |
| C8-H23 | 1.090 |
| C9-H24 | 1.094 |
| C9-H25 | 1.091 |
| C10-H26 | 1.089 |
| C10-H27 | 1.094 |
| O11-H28 | 0.964 |
| C12-H29 | 1.091 |
| C12-H30 | 1.087 |
| C13-H31 | 1.094 |
| C13-H32 | 1.089 |
| C14-H33 | 1.092 |
| C14-H34 | 1.091 |
| C15-H35 | 1.092 |
| C15-H36 | 1.088 |

| angle | value (degrees) |
| --- | --- |
| C1-O2-C3 | 114.4 |
| O2-C3-O4 | 123.9 |
| O2-C3-C5 | 111.1 |
| O4-C3-C5 | 125.0 |
| C3-C5-O6 | 108.2 |
| C3-C5-C12 | 112.6 |
| C3-C5-O16 | 109.0 |
| O6-C5-C12 | 107.3 |
| O6-C5-O16 | 108.6 |
| C12-C5-O16 | 111.1 |
| C5-O6-C7 | 115.4 |
| O6-C7-C8 | 110.8 |
| C7-C8-C9 | 113.1 |
| C8-C9-C10 | 112.9 |

CC[C@H]1C[C@]2(C(N)=O)CCCC[C@H](C(=O)OC)C[C@H]12:

| bond | length (Å) |
| --- | --- |
| C1-C2 | 1.522 |
| C2-C3 | 1.513 |
| C3-C4 | 1.540 |
| C4-C5 | 1.561 |
| C5-C6 | 1.517 |
| C6-N7 | 1.364 |
| C6=O8 | 1.218 |
| C5-C9 | 1.533 |
| C9-C10 | 1.531 |
| C10-C11 | 1.529 |
| C11-C12 | 1.536 |
| C12-C13 | 1.539 |
| C13-C14 | 1.510 |
| C14=O15 | 1.207 |
| C14-O16 | 1.346 |
| O16-C17 | 1.430 |
| C13-C18 | 1.522 |
| C18-C19 | 1.514 |
| C19-C3 | 1.544 |
| C19-C5 | 1.562 |
| C1-H20 | 1.090 |
| C1-H21 | 1.091 |
| C1-H22 | 1.089 |
| C2-H23 | 1.094 |
| C2-H24 | 1.093 |
| C3-H25 | 1.094 |
| C4-H26 | 1.092 |
| C4-H27 | 1.090 |
| N7-H28 | 1.002 |
| N7-H29 | 1.004 |
| C9-H30 | 1.095 |
| C9-H31 | 1.094 |
| C10-H32 | 1.094 |
| C10-H33 | 1.093 |
| C11-H34 | 1.091 |
| C11-H35 | 1.093 |
| C12-H36 | 1.089 |
| C12-H37 | 1.090 |
| C13-H38 | 1.092 |
| C17-H39 | 1.087 |
| C17-H40 | 1.084 |
| C17-H41 | 1.087 |
| C18-H42 | 1.094 |
| C18-H43 | 1.091 |
| C19-H44 | 1.093 |

| angle | value (degrees) |
| --- | --- |
| C1-C2-C3 | 112.4 |
| C2-C3-C4 | 117.9 |
| C2-C3-C19 | 118.0 |
| C4-C3-C19 | 89.5 |
| C3-C4-C5 | 89.4 |
| C4-C5-C6 | 111.3 |
| C4-C5-C9 | 111.4 |
| C4-C5-C19 | 88.1 |
| C6-C5-C9 | 112.2 |
| C6-C5-C19 | 115.0 |
| C9-C5-C19 | 116.5 |
| C5-C6-N7 | 114.7 |
| C5-C6-O8 | 123.9 |
| N7-C6-O8 | 121.4 |

CC[C@H]1C[C@]2(C(N)=O)CCCC[C@H](C(=O)OC)C[C@@H]12:

| bond | length (Å) |
| --- | --- |
| C1-C2 | 1.523 |
| C2-C3 | 1.518 |
| C3-C4 | 1.550 |
| C4-C5 | 1.567 |
| C5-C6 | 1.520 |
| C6-N7 | 1.361 |
| C6=O8 | 1.220 |
| C5-C9 | 1.525 |
| C9-C10 | 1.535 |
| C10-C11 | 1.539 |
| C11-C12 | 1.536 |
| C12-C13 | 1.538 |
| C13-C14 | 1.512 |
| C14=O15 | 1.205 |
| C14-O16 | 1.346 |
| O16-C17 | 1.431 |
| C13-C18 | 1.528 |
| C18-C19 | 1.516 |
| C19-C3 | 1.554 |
| C19-C5 | 1.564 |
| C1-H20 | 1.089 |
| C1-H21 | 1.091 |
| C1-H22 | 1.091 |
| C2-H23 | 1.089 |
| C2-H24 | 1.093 |
| C3-H25 | 1.092 |
| C4-H26 | 1.090 |
| C4-H27 | 1.090 |
| N7-H28 | 1.004 |
| N7-H29 | 1.000 |
| C9-H30 | 1.095 |
| C9-H31 | 1.094 |
| C10-H32 | 1.093 |
| C10-H33 | 1.091 |
| C11-H34 | 1.091 |
| C11-H35 | 1.090 |
| C12-H36 | 1.093 |
| C12-H37 | 1.093 |
| C13-H38 | 1.091 |
| C17-H39 | 1.087 |
| C17-H40 | 1.087 |
| C17-H41 | 1.084 |
| C18-H42 | 1.089 |
| C18-H43 | 1.092 |
| C19-H44 | 1.089 |

| angle | value (degrees) |
| --- | --- |
| C1-C2-C3 | 111.3 |
| C2-C3-C4 | 115.6 |
| C2-C3-C19 | 118.1 |
| C4-C3-C19 | 88.6 |
| C3-C4-C5 | 91.0 |
| C4-C5-C6 | 108.0 |
| C4-C5-C9 | 115.1 |
| C4-C5-C19 | 87.7 |
| C6-C5-C9 | 115.0 |
| C6-C5-C19 | 114.8 |
| C9-C5-C19 | 113.3 |
| C5-C6-N7 | 117.1 |
| C5-C6-O8 | 122.5 |
| N7-C6-O8 | 120.3 |

CC[C@H]1C[C@@]2(C(N)=O)CCCC[C@H](C(=O)OC)C[C@H]12:

| bond | length (Å) |
| --- | --- |
| C1-C2 | 1.523 |
| C2-C3 | 1.515 |
| C3-C4 | 1.539 |
| C4-C5 | 1.564 |
| C5-C6 | 1.520 |
| C6-N7 | 1.360 |
| C6=O8 | 1.220 |
| C5-C9 | 1.526 |
| C9-C10 | 1.529 |
| C10-C11 | 1.528 |
| C11-C12 | 1.542 |
| C12-C13 | 1.528 |
| C13-C14 | 1.512 |
| C14=O15 | 1.205 |
| C14-O16 | 1.347 |
| O16-C17 | 1.431 |
| C13-C18 | 1.535 |
| C18-C19 | 1.518 |
| C19-C3 | 1.546 |
| C19-C5 | 1.573 |
| C1-H20 | 1.090 |
| C1-H21 | 1.089 |
| C1-H22 | 1.090 |
| C2-H23 | 1.093 |
| C2-H24 | 1.094 |
| C3-H25 | 1.091 |
| C4-H26 | 1.092 |
| C4-H27 | 1.089 |
| N7-H28 | 1.000 |
| N7-H29 | 1.004 |
| C9-H30 | 1.096 |
| C9-H31 | 1.094 |
| C10-H32 | 1.092 |
| C10-H33 | 1.092 |
| C11-H34 | 1.090 |
| C11-H35 | 1.093 |
| C12-H36 | 1.093 |
| C12-H37 | 1.089 |
| C13-H38 | 1.095 |
| C17-H39 | 1.087 |
| C17-H40 | 1.084 |
| C17-H41 | 1.087 |
| C18-H42 | 1.091 |
| C18-H43 | 1.090 |
| C19-H44 | 1.097 |

| angle | value (degrees) |
| --- | --- |
| C1-C2-C3 | 113.5 |
| C2-C3-C4 | 117.1 |
| C2-C3-C19 | 118.4 |
| C4-C3-C19 | 88.9 |
| C3-C4-C5 | 90.1 |
| C4-C5-C6 | 106.1 |
| C4-C5-C9 | 113.2 |
| C4-C5-C19 | 87.0 |
| C6-C5-C9 | 116.0 |
| C6-C5-C19 | 113.7 |
| C9-C5-C19 | 116.6 |
| C5-C6-N7 | 116.8 |
| C5-C6-O8 | 122.5 |
| N7-C6-O8 | 120.6 |